# Calculated enthalpies of isomers (gas phase, 298.15 K)

## C4H11NSi (±0.013 eV)

| isomer | ΔH relative to the lowest isomer listed (eV) |
| --- | --- |
| NC/C=C/C[SiH3] | 1.274 |
| C=CN(C)C[SiH3] | 1.727 |
| C[Si](C)(C)C=N | 0.000 |
| CC[C@H]1C[N@]1[SiH3] | 1.184 |

## C11H17ClN2O4S2 (±0.04 eV)

| isomer | ΔH relative to the lowest isomer listed (eV) |
| --- | --- |
| CSC[C@H](c1cnoc1)[C@]1(Cl)[C@H](O)[C@H](O)O[C@]1(S)CN | 0.000 |
| C=C[C@]1(Cl)CS[C@@](/C=N/O)([N+](=O)[O-])[C@]1(CCO)SCC | 3.664 |

## C12H25BrN4O2S (±0.013 eV)

| isomer | ΔH relative to the lowest isomer listed (eV) |
| --- | --- |
| CC(C)CS(=O)(=O)[C@H]1C[C@H]2CCN[C@@H]2N[C@]1(CBr)NN | 0.229 |
| CC(C)CS(=O)(=O)[C@H]1C[C@H]2CCN[C@H]2N[C@@]1(CBr)NN | 0.125 |
| CC(C)CS(=O)(=O)[C@H]1C[C@H]2CCN[C@@H]2N[C@@]1(CBr)NN | 0.155 |
| CC(C)CS(=O)(=O)[C@H]1C[C@H]2CCN[C@H]2N[C@]1(CBr)NN | 0.000 |

## C5H6O3 (±0.016 eV)

| isomer | ΔH relative to the lowest isomer listed (eV) |
| --- | --- |
| O=C/C=C/CC(=O)O | 0.196 |
| C=C[C@H](C=O)C(=O)O | 0.472 |
| O=CCC(=O)/C=C\O | 0.617 |
| O=CC/C=C\C(=O)O | 0.270 |
| CC(=O)O/C=C/C=O | 0.487 |
| O=C(O)/C=C/[C@H]1CO1 | 1.218 |
| CC(=O)/C=C/C(=O)O | 0.000 |
| C=CC(=O)CC(=O)O | 0.136 |
| C=CC(=O)OCC=O | 0.816 |
| COC(=O)/C=C/C=O | 0.686 |
| O=C/C=C/C(=O)CO | 1.094 |
| O=C(O)/C=C/C=C/O | 0.347 |

## C13H13N3 (±0.011 eV)

| isomer | ΔH relative to the lowest isomer listed (eV) |
| --- | --- |
| Nc1ccc(C/N=C/c2ccncc2)cc1 | 0.000 |
| Nc1ccc(C/N=C\c2ccncc2)cc1 | 0.229 |

## C6H9N9O (±0.011 eV)

| isomer | ΔH relative to the lowest isomer listed (eV) |
| --- | --- |
| NC/C(=C/c1nc(NN)n[nH]1)c1nnno1 | 0.080 |
| NC/C(=C\c1nc(NN)n[nH]1)c1nnno1 | 0.000 |